Conformers (calculated, gas phase, atoms numbered as in the SMILES, hydrogens last, from a machine-learned potential, ±0.1 kcal/mol)

CN(/C=C\CCl)CCC(=O)O:

{"conformer": "1", "shape": "C1-N2-C3-C4 1°; C3-C4-C5-Cl6 92°; C1-N2-C7-C8 71°; N2-C7-C8-C9 71°; C7-C8-C9-O10 37°", "relative_energy_kcal_per_mol": 0.00}
{"conformer": "2", "shape": "C1-N2-C3-C4 4°; C3-C4-C5-Cl6 89°; C1-N2-C7-C8 74°; N2-C7-C8-C9 179°; C7-C8-C9-O10 2°", "relative_energy_kcal_per_mol": 0.32}
{"conformer": "3", "shape": "C1-N2-C3-C4 180°; C3-C4-C5-Cl6 95°; C1-N2-C7-C8 76°; N2-C7-C8-C9 178°; C7-C8-C9-O10 8°", "relative_energy_kcal_per_mol": 0.70}
{"conformer": "4", "shape": "C1-N2-C3-C4 -1°; C3-C4-C5-Cl6 83°; C1-N2-C7-C8 -71°; N2-C7-C8-C9 -178°; C7-C8-C9-O10 3°", "relative_energy_kcal_per_mol": 0.82}

C=C[C@@H](N/C=C/F)C(C)=O:

{"conformer": "1", "shape": "C1-C2-C3-N4 -10°; C2-C3-N4-C5 -85°; C3-N4-C5-C6 19°; C2-C3-C8-C9 47°; hydrogen bond N4-H···O10 2.10 Å", "relative_energy_kcal_per_mol": 0.00}
{"conformer": "2", "shape": "C1-C2-C3-N4 -16°; C2-C3-N4-C5 -168°; C3-N4-C5-C6 -12°; C2-C3-C8-C9 -87°", "relative_energy_kcal_per_mol": 1.03}
{"conformer": "3", "shape": "C1-C2-C3-N4 132°; C2-C3-N4-C5 -168°; C3-N4-C5-C6 -11°; C2-C3-C8-C9 -81°", "relative_energy_kcal_per_mol": 1.54}
{"conformer": "4", "shape": "C1-C2-C3-N4 126°; C2-C3-N4-C5 -49°; C3-N4-C5-C6 138°; C2-C3-C8-C9 80°", "relative_energy_kcal_per_mol": 2.01}